Reaction thermochemistry, calculated (gas phase, 298.15 K, ±3 kJ/mol):

{"reaction": "C1=CC(c2cccs2)CCC1 + ClCl -> ClC1CC=CC(c2cccs2)C1 + Cl", "type": "chlorination of a saturated carbon", "heat_of_reaction_kj_per_mol": -132.7}
{"reaction": "O=C(S)CCC(=O)Oc1ccccc1 + O[N+](=O)[O-] -> O=C(S)CCC(=O)Oc1cccc([N+](=O)[O-])c1 + O", "type": "nitration of the aromatic ring with nitric acid", "heat_of_reaction_kj_per_mol": -120.3}
{"reaction": "C#CC1CCCC(C2CC2)N1 + [H][H] -> C#CC1CCCC(CCC)N1", "type": "opening of the three-membered ring with hydrogen", "heat_of_reaction_kj_per_mol": -148.0}
{"reaction": "CC(=O)Oc1cc(Cc2ccccc2)no1 + O[N+](=O)[O-] -> CC(=O)Oc1cc(Cc2ccc([N+](=O)[O-])cc2)no1 + O", "type": "nitration of the aromatic ring with nitric acid", "heat_of_reaction_kj_per_mol": -128.0}